# Computed bond dissociation enthalpies (gas phase, 298.15 K, machine-learned potential, ±2 kJ/mol)

## CC(=O)Oc1nccc(C=O)n1

| bond | radicals formed | bond dissociation enthalpy (kJ/mol) |
| --- | --- | --- |
| C-H | CC(=O)Oc1nc[c]c(C=O)n1 + [H] (hydrogen atom) | 491.3 |
| C-H | CC(=O)Oc1n[c]cc(C=O)n1 + [H] (hydrogen atom) | 453.0 |
| C-O | CC([O])=O + O=Cc1ccn[c]n1 | 423.5 |
| C-H | [CH2]C(=O)Oc1nccc(C=O)n1 + [H] (hydrogen atom) | 413.4 |
| C-H | CC(=O)Oc1nccc([C]=O)n1 + [H] (hydrogen atom) | 393.0 |
| C-C | [CH3] (methyl radical) + O=[C]Oc1nccc(C=O)n1 | 392.1 |
| C-C | CC(=O)Oc1n[c]ccn1 + [CH]=O (formyl radical) | 386.5 |
| C-O | C[C]=O (acetyl radical) + [O]c1nccc(C=O)n1 | 364.8 |

## CC(=O)Oc1nccc(CO)n1

| bond | radicals formed | bond dissociation enthalpy (kJ/mol) |
| --- | --- | --- |
| C-H | CC(=O)Oc1nc[c]c(CO)n1 + [H] (hydrogen atom) | 484.0 |
| C-H | CC(=O)Oc1n[c]cc(CO)n1 + [H] (hydrogen atom) | 453.6 |
| O-H | CC(=O)Oc1nccc(C[O])n1 + [H] (hydrogen atom) | 444.6 |
| C-O | CC([O])=O + OCc1ccn[c]n1 | 423.4 |
| C-H | [CH2]C(=O)Oc1nccc(CO)n1 + [H] (hydrogen atom) | 413.3 |
| C-C | CC(=O)Oc1n[c]ccn1 + [CH2]O | 410.9 |
| C-C | [CH3] (methyl radical) + O=[C]Oc1nccc(CO)n1 | 390.5 |
| C-O | C[C]=O (acetyl radical) + [O]c1nccc(CO)n1 | 360.2 |
| C-O | [CH2]c1ccnc(OC(C)=O)n1 + [OH] (hydroxyl radical) | 354.9 |
| C-H | CC(=O)Oc1nccc([CH]O)n1 + [H] (hydrogen atom) | 329.6 |

## CC(=O)Oc1nccc(F)n1

| bond | radicals formed | bond dissociation enthalpy (kJ/mol) |
| --- | --- | --- |
| C-F | CC(=O)Oc1n[c]ccn1 + [F] (fluorine atom) | 529.4 |
| C-H | CC(=O)Oc1nc[c]c(F)n1 + [H] (hydrogen atom) | 491.9 |
| C-H | CC(=O)Oc1n[c]cc(F)n1 + [H] (hydrogen atom) | 456.3 |
| C-O | CC([O])=O + Fc1ccn[c]n1 | 423.6 |
| C-H | [CH2]C(=O)Oc1nccc(F)n1 + [H] (hydrogen atom) | 413.7 |
| C-C | [CH3] (methyl radical) + O=[C]Oc1nccc(F)n1 | 392.4 |
| C-O | C[C]=O (acetyl radical) + [O]c1nccc(F)n1 | 362.2 |